Isomers of C13H19N3O2, calculated (gas phase, 298.15 K, machine-learned potential, ±3 kJ/mol):

isomer	relative enthalpy (kJ/mol)
NN[C@]12Cc3cccnc3[C@@]1(CCO)CCCO2	0
COC(=O)[C@H]1[C@H](Cc2ccnnn2)CCC[C@@H]1C	30